Reaction thermochemistry, calculated (gas phase, 298.15 K, ±0.6 kcal/mol)

reaction: heat of reaction (kcal/mol), Gibbs energy of reaction (kcal/mol)
CCCC(=O)CC(C)=O + O (water) ⇌ CCCC(=O)CC(C)(O)O: -8.4, 4.1
CCCC(=O)CC(C)=O + CN (methylamine) ⇌ CCCC(CC(C)=O)=NC + O (water): 0.0, 0.9
CCCC(=O)CC(C)=O + NO (hydroxylamine) ⇌ CCCC(=O)CC(C)=NO + O (water): -11.2, -9.0
CCCC(=O)CC(C)=O + [H][H] (hydrogen) ⇌ CCCC(O)CC(C)=O: -16.6, -7.8
CCCC(=O)CC(C)=O + ClCl (chlorine) ⇌ CCCC(=O)CC(=O)CCl + Cl (hydrogen chloride): -25.4, -24.8
CCCC(=O)CC(C)=O + CO (methanol) ⇌ CCCC(=O)CC(C)(O)OC: -11.9, 2.2
CCCC(=O)CC(C)=O + C (methane) ⇌ CC (ethane) + CCC(=O)CC(C)=O: 2.6, 1.5
CCCC(=O)CC(C)=O + C#N (hydrogen cyanide) ⇌ CCCC(=O)CC(C)(O)C#N: -13.1, -0.9
COC1CCN(c2ccccc2)C(=O)C1 + O[N+](=O)[O-] (nitric acid) ⇌ COC1CCN(c2cccc([N+](=O)[O-])c2)C(=O)C1 + O (water): -31.2, -29.5
COC1CCN(c2ccccc2)C(=O)C1 + ClCl (chlorine) ⇌ COC1CCN(c2cccc(Cl)c2)C(=O)C1 + Cl (hydrogen chloride): -29.6, -28.8
COC1CCN(c2ccccc2)C(=O)C1 + ClCl (chlorine) ⇌ COC1CCN(c2ccc(Cl)cc2)C(=O)C1 + Cl (hydrogen chloride): -28.9, -28.3
COC1CCN(c2ccccc2)C(=O)C1 + ClCl (chlorine) ⇌ COC1CCN(c2ccccc2)C(=O)C1Cl + Cl (hydrogen chloride): -25.8, -24.8
COC1CCN(c2ccccc2)C(=O)C1 + O[N+](=O)[O-] (nitric acid) ⇌ COC1CCN(c2ccc([N+](=O)[O-])cc2)C(=O)C1 + O (water): -31.3, -29.7
COC1CCN(c2ccccc2)C(=O)C1 + ClCl (chlorine) ⇌ COC1(Cl)CCN(c2ccccc2)C(=O)C1 + Cl (hydrogen chloride): -34.6, -33.4
NCC(C=O)NC(=O)c1ccccc1 + O (water) ⇌ NCC(NC(=O)c1ccccc1)C(O)O: -9.5, 2.3
NCC(C=O)NC(=O)c1ccccc1 + O[N+](=O)[O-] (nitric acid) ⇌ NCC(C=O)NC(=O)c1ccccc1[N+](=O)[O-] + O (water): -24.7, -22.9
NCC(C=O)NC(=O)c1ccccc1 + ClCl (chlorine) ⇌ NCC(C=O)NC(=O)c1cccc(Cl)c1 + Cl (hydrogen chloride): -28.8, -28.2
NCC(C=O)NC(=O)c1ccccc1 + O[N+](=O)[O-] (nitric acid) ⇌ NCC(C=O)NC(=O)c1cccc([N+](=O)[O-])c1 + O (water): -29.1, -27.6
NCC(C=O)NC(=O)c1ccccc1 + ClCl (chlorine) ⇌ NCC(C=O)NC(=O)c1ccccc1Cl + Cl (hydrogen chloride): -26.3, -25.5
NCC(C=O)NC(=O)c1ccccc1 + C (methane) ⇌ CC(C=O)NC(=O)c1ccccc1 + CN (methylamine): 5.7, 3.5
NCC(C=O)NC(=O)c1ccccc1 + CO (methanol) ⇌ COC(O)C(CN)NC(=O)c1ccccc1: -15.1, -1.2
NCC(C=O)NC(=O)c1ccccc1 + [H][H] (hydrogen) ⇌ NCC(CO)NC(=O)c1ccccc1: -19.9, -10.7
CSC1C=CCC=C1 + O (water) ⇌ CSC1C=CCC(O)C1: -7.4, 4.4
CSC1C=CCC=C1 + Br (hydrogen bromide) ⇌ CSC1C=CCC(Br)C1: -14.8, -3.8
CSC1C=CCC=C1 + [H][H] (hydrogen) ⇌ CSC1C=CCCC1: -25.1, -16.2
CSC1C=CCC=C1 + BrBr (bromine) ⇌ CSC1C=CCC(Br)C1Br: -26.5, -14.7
CSC1C=CCC=C1 + ClCl (chlorine) ⇌ ClCSC1C=CCC=C1 + Cl (hydrogen chloride): -26.5, -25.7
CSC1C=CCC=C1 + ClCl (chlorine) ⇌ CSC1(Cl)C=CCC=C1 + Cl (hydrogen chloride): -29.3, -28.6
CSC1C=CCC=C1 + Cl (hydrogen chloride) ⇌ CSC1C=CCC(Cl)C1: -12.9, -2.0
CSC1C=CCC=C1 + Cl (hydrogen chloride) ⇌ CSC1C=CCCC1Cl: -12.9, -1.8
C=Cc1c[nH]c(SC)n1 + C (methane) ⇌ C=C (ethylene) + CSc1nc(C)c[nH]1: 7.7, 6.4
C=Cc1c[nH]c(SC)n1 + [H][H] (hydrogen) ⇌ CCc1c[nH]c(SC)n1: -27.4, -19.2
C=Cc1c[nH]c(SC)n1 + C=CC=C (1,3-butadiene) ⇌ CSc1nc(C2CC=CCC2)c[nH]1: -37.1, -22.6
C=Cc1c[nH]c(SC)n1 + Br (hydrogen bromide) ⇌ CSc1nc(CCBr)c[nH]1: -14.8, -4.1
C=Cc1c[nH]c(SC)n1 + O[N+](=O)[O-] (nitric acid) ⇌ C=Cc1nc(SC)[nH]c1[N+](=O)[O-] + O (water): -29.4, -27.8
C=Cc1c[nH]c(SC)n1 + BrBr (bromine) ⇌ CSc1nc(C(Br)CBr)c[nH]1: -26.8, -15.4
C=Cc1c[nH]c(SC)n1 + Br (hydrogen bromide) ⇌ CSc1nc(C(C)Br)c[nH]1: -15.8, -5.2
C=Cc1c[nH]c(SC)n1 + OO (hydrogen peroxide) ⇌ C=Cc1c[nH]c(S(C)=O)n1 + O (water): -50.0, -48.3
COC(CS)=NCCCO + ClCl (chlorine) ⇌ COC(=NCCCO)C(S)Cl + Cl (hydrogen chloride): -23.1, -22.8
COC(CS)=NCCCO + C (methane) ⇌ CCN=C(CS)OC + CCO (ethanol): 5.5, 2.3
COC(CS)=NCCCO ⇌ C=CCN=C(CS)OC + O (water): 11.5, 0.1
COC(CS)=NCCCO + C (methane) ⇌ CCCO (1-propanol) + CN=C(CS)OC: 7.6, 4.0
COC(CS)=NCCCO ⇌ COC(CS)=NCCC=O + [H][H] (hydrogen): 17.9, 9.3
COC(CS)=NCCCO + ClCl (chlorine) ⇌ COC(CS)=NCC(Cl)CO + Cl (hydrogen chloride): -30.5, -30.1
COC(CS)=NCCCO + [H][H] (hydrogen) ⇌ COC(CS)NCCCO: -12.8, -4.4